**Enthalpies of homolysis (calculated, gas phase, 298.15 K, from a machine-learned potential, ±0.5 kcal/mol)**

O=C(O)COS(=O)(=O)O:

bond	radicals formed	enthalpy of homolysis (kcal/mol)
C-O	[CH2]C(=O)O + [O]S(=O)(=O)O	86.3
O-S	[O]CC(=O)O + O=[S](=O)O	88.1
C-H	O=C(O)[CH]OS(=O)(=O)O + [H]	93.8
C-C	O=[C]O + [CH2]OS(=O)(=O)O	94.6
O-S	O=C(O)CO[S](=O)=O + [OH]	96.4
C-O	O=[C]COS(=O)(=O)O + [OH]	112.2
O-H	[O]S(=O)(=O)OCC(=O)O + [H]	114.8
O-H	[O]C(=O)COS(=O)(=O)O + [H]	115.5

C=CN1CCC(F)CC1=O:

bond	radicals formed	enthalpy of homolysis (kcal/mol)
C-H	C=CN1[CH]CC(F)CC1=O + [H]	93.5
C-H	C=CN1CCC(F)[CH]C1=O + [H]	95.6
C-H	C=CN1CC[C](F)CC1=O + [H]	99.5
C-H	C=CN1C[CH]C(F)CC1=O + [H]	100.7
C-N	[CH]=C + O=C1CC(F)CC[N]1	107.9
C-H	[CH]=CN1CCC(F)CC1=O + [H]	111.9
C-H	C=[C]N1CCC(F)CC1=O + [H]	112.1
C-F	C=CN1CC[CH]CC1=O + [F]	114.5

O=C(NC12CSCNC1CCN2)C1CC1:

bond	radicals formed	enthalpy of homolysis (kcal/mol)
C-H	O=C(NC12CS[CH]NC1CCN2)C1CC1 + [H]	90.0
C-N	[NH]C(=O)C1CC1 + C1CC2NCSC[C]2N1	92.8
C-H	O=C(NC12CSCN[C]1CCN2)C1CC1 + [H]	93.3
C-H	O=C(NC12CSCNC1C[CH]N2)C1CC1 + [H]	93.8
N-H	O=C(NC12CSC[N]C1CCN2)C1CC1 + [H]	95.4
C-N	O=[C]C1CC1 + [NH]C12CSCNC1CCN2	97.8
N-H	O=C(NC12CSCNC1CC[N]2)C1CC1 + [H]	98.0
C-H	O=C(NC12[CH]SCNC1CCN2)C1CC1 + [H]	98.7
C-C	O=[C]NC12CSCNC1CCN2 + [CH]1CC1	100.3
C-H	O=C(NC12CSCNC1[CH]CN2)C1CC1 + [H]	100.7
N-H	O=C([N]C12CSCNC1CCN2)C1CC1 + [H]	104.9
C-H	O=C(NC12CSCNC1CCN2)[C]1CC1 + [H]	107.8
C-H	O=C(NC12CSCNC1CCN2)C1[CH]C1 + [H]	110.7